Computed vibrations of CN[C@@H](C[C@@H]1CCC[C@@H]([Si](C)(C)C)C1)CN1CC[C@H]2CNCC[C@H]21, C20H41N3Si (gas phase, harmonic)

Harmonic vibrations (cm^-1): 8, 20, 28, 32, 55, 61, 74, 102, 118, 139, 150, 155, 165, 172, 183, 186, 191, 195, 201, 214, 218, 224, 233, 244, 264, 301, 305, 323, 339, 345, 360, 383, 404, 417, 452, 459, 472, 506, 541, 555, 591, 614, 630, 654, 666, 675, 694, 699, 702, 722, 765, 771, 795, 806, 827, 840, 847, 855, 857, 860, 866, 870, 885, 886, 897, 922, 927, 940, 955, 976, 984, 1007, 1011, 1048, 1050, 1054, 1058, 1072, 1082, 1089, 1097, 1119, 1123, 1132, 1137, 1146, 1152, 1158, 1169, 1174, 1184, 1194, 1209, 1222, 1228, 1236, 1247, 1256, 1274, 1279, 1286, 1286, 1291, 1294, 1300, 1308, 1316, 1321, 1323, 1334, 1338, 1340, 1349, 1357, 1364, 1372, 1374, 1375, 1386, 1386, 1401, 1402, 1405, 1410, 1415, 1424, 1458, 1460, 1460, 1461, 1471, 1471, 1478, 1482, 1484, 1485, 1488, 1491, 1492, 1495, 1496, 1497, 1505, 1508, 1510, 1523, 1524, 1532, 2928, 2938, 2948, 2950, 2959, 2965, 2992, 2995, 2998, 3009, 3016, 3021, 3023, 3023, 3024, 3027, 3028, 3039, 3041, 3044, 3052, 3058, 3059, 3060, 3064, 3070, 3074, 3075, 3080, 3082, 3102, 3105, 3106, 3107, 3108, 3110, 3115, 3119, 3120, 3499, 3562
Zero-point energy: 1565 kJ/mol
Entropy at 298.15 K (vibrations below 60 cm^-1 counted as 60): 735.1 J/(mol K)
Rotational constants (GHz): 0.377, 0.100, 0.094